**Computed reaction enthalpies from bond strengths (gas phase, 298.15 K, bond dissociation enthalpies in kJ/mol, ±2 kJ/mol)**

COC(=O)C(=N)CS(C)=O + ClCl → Cl + COC(=O)C(=N)C(Cl)S(C)=O
Broken: H-C in COC(=O)C(=N)CS(C)=O 382.0, Cl-Cl in ClCl 242.0
Formed: H-Cl in Cl 431.1, C-Cl in COC(=O)C(=N)C(Cl)S(C)=O 291.1
ΔH = 624.0 - 722.2 = -98.2 kJ/mol

O=CCC=NCC(F)(F)F + Cl → O=CC(Cl)C=NCC(F)(F)F + [H][H]
Broken: C-H in O=CCC=NCC(F)(F)F 356.4, Cl-H in Cl 431.1
Formed: C-Cl in O=CC(Cl)C=NCC(F)(F)F 274.3, H-H in [H][H] 435.4
ΔH = 787.5 - 709.7 = 77.8 kJ/mol

Cc1ccc(-c2ccc[nH]2)cc1 + S → CS + c1ccc(-c2ccc[nH]2)cc1
Broken: C-C in Cc1ccc(-c2ccc[nH]2)cc1 433.2, S-H in S 380.5
Formed: C-S in CS 311.1, C-H in c1ccc(-c2ccc[nH]2)cc1 473.2
ΔH = 813.7 - 784.3 = 29.4 kJ/mol